Calculated positions (nm) and forces (kJ/mol/nm, ±9), distorted molecules. Atoms in the order of the SMILES, hydrogens last

# C[S@@](=O)C1=CCC[C@@H]1[S@@](C)=O

Energy above the relaxed shape: 111.7 kJ/mol

atom x y z Fx Fy Fz
C1 0.1321 -0.2437 -0.0955 -5 -24 -23
S2 0.2056 -0.0819 -0.1224 51 -89 61
O3 0.2331 -0.0698 -0.2675 -33 41 -22
C4 0.0574 0.0129 -0.0941 17 3 -54
C5 0.0102 0.0953 -0.1880 -14 -10 56
C6 -0.1143 0.1660 -0.1424 30 -31 -25
C7 -0.1169 0.1387 0.0092 -17 101 103
C8 -0.0274 0.0152 0.0306 180 -354 -134
S9 0.0739 0.0276 0.1805 2251 -4080 477
C10 -0.0627 0.0246 0.2971 199 -323 131
O11 0.1562 -0.1296 0.1973 -2757 4618 -514
H12 0.1037 -0.2517 0.0092 25 26 37
H13 0.0478 -0.2555 -0.1632 1 1 -43
H14 0.2101 -0.3159 -0.1189 -10 20 -2
H15 0.0550 0.1051 -0.2858 -6 -13 1
H16 -0.2018 0.1237 -0.1923 -4 1 11
H17 -0.1128 0.2724 -0.1652 -5 1 19
H18 -0.2172 0.1240 0.0485 10 -9 3
H19 -0.0725 0.2238 0.0615 -11 10 -10
H20 -0.0834 -0.0782 0.0424 29 54 -4
H21 -0.1242 0.1135 0.2852 61 34 -86
H22 -0.1204 -0.0663 0.2806 27 40 14
H23 -0.0182 0.0231 0.3962 -19 -19 5

# O=C(NC([N+](=O)[O-])[N+](=O)[O-])c1ccccc1

Energy above the relaxed shape: 827.6 kJ/mol

atom x y z Fx Fy Fz
O1 0.1702 -0.1128 -0.0723 -2070 3022 1128
C2 0.0788 -0.0397 -0.0263 1708 821 -1237
N3 0.0756 0.1131 -0.0285 19569 -14884 868
C4 0.1834 0.1626 -0.0983 -1689 158 2580
N5 0.2115 0.3028 -0.0321 -22069 -4653 -8356
O6 0.3102 0.3062 -0.0088 26233 3691 7895
O7 0.1185 0.3777 -0.0284 -1757 1801 609
N8 0.1478 0.1845 -0.2294 -1304 1497 -8466
O9 0.0417 0.1433 -0.2828 735 -191 2319
O10 0.2246 0.2484 -0.3061 345 -455 2200
C11 -0.0378 -0.0966 0.0338 767 -4911 -2250
C12 -0.0731 -0.2384 0.0080 6128 7496 -2066
C13 -0.1687 -0.2965 0.0565 -8725 -5256 5938
C14 -0.2496 -0.2421 0.1642 5094 5151 -3818
C15 -0.2269 -0.1060 0.1842 -1295 -1177 2274
C16 -0.1187 -0.0474 0.1184 -3069 7898 5832
H17 0.0060 0.1490 -0.0282 -18783 9638 -113
H18 0.2734 0.1027 -0.0923 -42 -2 67
H19 -0.0077 -0.2756 -0.0543 2784 -2457 -3270
H20 -0.1996 -0.3978 0.0407 561 -549 -783
H21 -0.3306 -0.2734 0.2041 -4849 -3173 2464
H22 -0.2850 -0.0485 0.2697 1256 -1090 -2082
H23 -0.1114 0.0652 0.1669 469 -2375 -1734

# C[C@@H](Br)CCN

Energy above the relaxed shape: 257.8 kJ/mol

atom x y z Fx Fy Fz
C1 0.1082 -0.1644 -0.1139 -2763 -3490 1056
C2 0.0710 -0.0650 -0.0105 2675 2398 -1633
Br3 0.2589 0.0512 0.0174 -1030 -802 5
C4 -0.0254 0.0430 -0.0501 -2889 -6920 1160
C5 -0.0673 0.1281 0.0567 -2354 5952 -3230
N6 -0.1113 0.0824 0.1722 -4684 -6961 1648
H7 0.0087 -0.2352 -0.1234 1849 1488 165
H8 0.1188 -0.1276 -0.2120 642 568 -902
H9 0.1815 -0.2420 -0.0816 -152 1120 -374
H10 0.0584 -0.1026 0.0854 -283 -530 1569
H11 -0.0079 0.0842 -0.1402 826 1596 -2650
H12 -0.1150 -0.0443 -0.0746 1307 2338 406
H13 0.0083 0.1930 0.0749 2902 1746 635
H14 -0.1442 0.2129 0.0211 1068 -1563 -533
H15 -0.1210 0.1382 0.2486 144 2111 1946
H16 -0.2124 0.0384 0.1564 2741 948 730